Enthalpies of isomers of C14H16F3N3O3, computed (gas phase, 298.15 K, ±0.3 kcal/mol)

isomer	relative enthalpy (kcal/mol)
O=C(N[C@@H]1CCC[C@H]2COC[C@]21OC(F)(F)F)c1ccnnc1	0.0
O=C(N[C@@H]1CCC[C@@H]2COC[C@]21OC(F)(F)F)c1ccnnc1	1.0
O=C(N[C@@H]1CCC[C@@H]2COC[C@@]21OC(F)(F)F)c1ccnnc1	1.4
O=C(N[C@@H]1CCC[C@H]2COC[C@@]21OC(F)(F)F)c1ccnnc1	1.9